**Bond lengths and angles of COc1ccc(C[C@@H](C(C)=O)C(=O)O)cc1, calculated (gas phase, atoms numbered as in the SMILES, hydrogens last)**

bond	length (Å)
C1-O2	1.415
O2-C3	1.357
C3:C4	1.398
C4:C5	1.383
C5:C6	1.399
C6-C7	1.503
C7-C8	1.552
C8-C9	1.518
C9-C10	1.496
C9=O11	1.220
C8-C12	1.526
C12=O13	1.200
C12-O14	1.335
C6:C15	1.388
C15:C16	1.396
C16:C3	1.391

angle	value (degrees)
C1-O2-C3	116.9
O2-C3-C4	115.7
O2-C3-C16	124.6
C4-C3-C16	119.7
C3-C4-C5	120.0
C4-C5-C6	121.1
C5-C6-C7	120.5
C5-C6-C15	118.1
C7-C6-C15	121.2
C6-C7-C8	112.0
C7-C8-C9	108.8
C7-C8-C12	107.7
C9-C8-C12	114.6
C8-C9-C10	117.5